# Computed geometry (gas phase, Å, at the energy minimum)

## CCc1ccc(CF)s1, C7H9FS

18
C7H9FS
H 2.07 0.49 2.23
C 1.05 -1.25 1.45
C -2.32 1.30 -1.87
H 1.95 -1.74 1.09
C -1.16 0.62 -1.25
H -2.79 2.01 -1.19
H 0.27 0.58 -2.86
F -3.30 0.38 -2.23
H -2.00 1.81 -2.77
H 1.87 -0.81 3.41
S -1.19 0.06 0.38
H 0.49 0.21 2.96
H 0.39 -2.04 1.83
C 1.39 -0.28 2.58
H 1.92 -0.69 -1.24
C 0.40 -0.58 0.28
C 0.93 -0.37 -0.96
C 0.04 0.32 -1.84

Rotational constants (GHz): 3.506, 0.768, 0.681

## CCc1ccc(Cc2ccccc2)s1, C13H14S

28
C13H14S
C -0.29 -1.17 2.34
H -0.56 -0.87 -3.81
H 1.06 0.51 -5.05
H 2.55 -1.19 4.32
C 1.91 -0.83 3.51
C -0.16 0.03 -3.36
C 0.76 0.81 -4.06
C -1.48 -0.52 2.44
H 0.07 -1.55 4.37
S 0.13 -1.39 0.68
C -2.06 -0.20 1.18
H 1.70 0.22 3.69
H -3.01 0.31 1.06
C -1.30 -0.61 0.12
C -0.57 0.39 -2.08
H -1.66 -1.42 -1.82
H -2.57 0.03 -1.42
H -0.33 1.83 -0.50
C 0.62 -1.64 3.43
H 0.85 -2.69 3.30
H 1.99 2.56 -4.03
C 0.88 2.33 -2.21
H 2.48 -0.91 2.58
C 1.27 1.96 -3.49
H -1.93 -0.29 3.40
C -0.04 1.55 -1.51
C -1.59 -0.44 -1.34
H 1.28 3.22 -1.75

Rotational constants (GHz): 1.278, 0.328, 0.299

## CCc1ccc(N(C)C)s1, C8H13NS

23
C8H13NS
C -1.58 -0.28 0.14
H 2.45 -0.29 1.71
H 2.45 1.14 -2.18
H -4.27 0.42 2.20
C 2.92 -0.43 0.74
H 3.94 -0.06 0.81
C 0.85 0.08 -0.38
C -2.89 -0.52 0.82
H 0.44 0.20 -2.50
C -3.30 0.62 1.75
H 3.94 0.66 -1.36
H 2.95 -1.50 0.52
C 2.90 0.38 -1.54
H -3.64 -0.65 0.04
H -3.37 1.56 1.20
H -2.10 -0.17 -1.94
H -2.58 0.75 2.55
C 0.06 0.07 -1.50
H -2.85 -1.45 1.39
H 2.88 -0.58 -2.08
N 2.21 0.33 -0.27
S -0.11 -0.17 1.05
C -1.32 -0.13 -1.19

Rotational constants (GHz): 2.802, 0.668, 0.570

## CCc1ccc(NC(C)=O)s1, C8H11NOS

22
C8H11NOS
H 1.11 -3.05 -1.45
C -0.59 -3.06 -0.10
H 2.21 4.24 -0.26
H -0.53 2.88 0.47
H -0.45 -3.07 -2.26
H -2.89 -1.32 -0.03
O 2.33 1.59 0.59
H -0.03 -3.47 0.74
C 1.77 3.92 0.68
C -0.38 0.85 0.32
C -1.70 0.54 0.22
H -2.49 1.28 0.25
C -0.76 -1.58 0.06
H 0.17 -4.54 -1.49
C -1.91 -0.86 0.06
C 1.46 2.45 0.59
N 0.14 2.14 0.48
H -1.59 -3.51 -0.06
S 0.63 -0.56 0.24
H 2.51 4.06 1.46
H 0.89 4.53 0.90
C 0.10 -3.46 -1.40

Rotational constants (GHz): 2.395, 0.532, 0.452

## CN(C)c1ccc(-c2ccco2)s1, C10H11NOS

24
C10H11NOS
C 1.60 -0.34 0.51
H -5.09 -2.43 0.20
H 1.01 3.44 -0.30
H 2.60 -0.44 0.89
H 3.84 0.85 -0.45
H 3.84 2.55 -0.95
N 1.97 1.65 -0.93
C 3.30 1.79 -0.37
C 1.30 2.91 -1.21
O -1.97 -2.66 1.17
H 0.41 2.73 -1.81
S -0.49 0.53 -0.71
H 1.98 3.54 -1.79
C -3.26 -3.11 1.16
C 1.20 0.66 -0.34
C -3.17 -1.28 -0.11
H 3.28 2.10 0.68
C -4.04 -2.31 0.39
H -3.43 -0.46 -0.76
H 0.64 -2.08 1.50
H -3.45 -3.99 1.73
C -1.93 -1.54 0.39
C 0.54 -1.23 0.84
C -0.65 -0.89 0.26

Rotational constants (GHz): 2.419, 0.355, 0.312

## CN(C)c1ccc(C#N)s1, C7H8N2S

18
C7H8N2S
C -1.23 -0.96 1.98
C 2.28 0.40 -0.49
H -1.90 0.33 -1.03
H 2.55 0.56 0.55
H -0.41 1.56 -2.12
H 2.90 1.05 -1.10
C -1.40 0.00 -0.13
C -2.07 -0.62 0.95
N 0.89 0.76 -0.70
N -1.84 -2.14 4.19
C -0.05 0.15 0.10
H -3.13 -0.82 0.97
C -1.57 -1.61 3.19
H 0.32 0.02 -2.60
H 1.28 1.51 -2.59
H 2.48 -0.65 -0.75
S 0.40 -0.51 1.64
C 0.49 0.97 -2.08

Rotational constants (GHz): 3.233, 0.690, 0.575